Bonds broken and formed, computed (isolated molecules, 298.15 K, bond dissociation enthalpies in kJ/mol, ±2 kJ/mol)

CCC(C)OC(C)=O + BrBr → CCC(C)Br + CC(=O)OBr; broken C-O in CCC(C)OC(C)=O 379.1, Br-Br in BrBr 192.5; formed C-Br in CCC(C)Br 299.8, O-Br in CC(=O)OBr 177.8; ΔH 571.6 - 477.6 = 94.0 kJ/mol